Conformers, calculated (gas phase, atoms numbered as in the SMILES, hydrogens last, machine-learned potential, ±0.1 kcal/mol)

C[C@H]1C[C@@H](Oc2sncc2Nc2nnco2)NC[C@@H]1C(C)(C)C

conformer: shape | energy above the lowest (kcal/mol)
1: C3-C4-O5-C6 -155°; C4-O5-C6-S7 158°; C9-C10-N11-C12 -74°; C10-N11-C12-N13 -140°; C18-C19-C20-C21 154°; C1 on C2 equatorial; O5 on C4 equatorial; C20 on C19 equatorial; hydrogen bond N11-H···N17 1.91 Å | 0.00
2: C3-C4-O5-C6 -145°; C4-O5-C6-S7 133°; C9-C10-N11-C12 -12°; C10-N11-C12-N13 4°; C18-C19-C20-C21 154°; C1 on C2 equatorial; O5 on C4 equatorial; C20 on C19 equatorial; hydrogen bond N11-H···N17 1.87 Å | 0.23
3: C3-C4-O5-C6 37°; C4-O5-C6-S7 -121°; C9-C10-N11-C12 -46°; C10-N11-C12-N13 -161°; C18-C19-C20-C21 38°; C1 on C2 equatorial; O5 on C4 equatorial; C20 on C19 equatorial; hydrogen bond N11-H···N17 1.88 Å | 1.64
4: C3-C4-O5-C6 178°; C4-O5-C6-S7 91°; C9-C10-N11-C12 2°; C10-N11-C12-N13 7°; C18-C19-C20-C21 38°; C1 on C2 equatorial; O5 on C4 equatorial; C20 on C19 equatorial | 2.08
5: C3-C4-O5-C6 -142°; C4-O5-C6-S7 140°; C9-C10-N11-C12 -12°; C10-N11-C12-N13 3°; C18-C19-C20-C21 -72°; hydrogen bond N11-H···N17 1.90 Å | 4.47

C[C@H]1C[C@H]([P@](C)CNN)CC[C@H]1NCC(=O)NC1CCCCC1

1: C3-C4-P5-C6 168°; C4-P5-C7-N8 49°; P5-C7-N8-N9 171°; C7-N8-N9-H37 -79°; C11-C12-N13-C14 -153°; hydrogen bond N17-H···N13 2.22 Å | 0.00
2: C3-C4-P5-C6 177°; C4-P5-C7-N8 179°; P5-C7-N8-N9 175°; C7-N8-N9-H37 85°; C11-C12-N13-C14 -64°; hydrogen bond N17-H···N13 2.17 Å | 2.05
3: C3-C4-P5-C6 -69°; C4-P5-C7-N8 -84°; P5-C7-N8-N9 72°; C7-N8-N9-H37 85°; C11-C12-N13-C14 -73°; C1 on C2 axial; P5 on C4 equatorial; N13 on C12 equatorial; N17 on C18 axial | 2.96
4: C3-C4-P5-C6 168°; C4-P5-C7-N8 179°; P5-C7-N8-N9 178°; C7-N8-N9-H37 -83°; C11-C12-N13-C14 -132° | 4.14
5: C3-C4-P5-C6 33°; C4-P5-C7-N8 52°; P5-C7-N8-N9 173°; C7-N8-N9-H37 85°; C11-C12-N13-C14 -67°; hydrogen bond N17-H···N13 2.18 Å | 4.79

C[C@H]1C[C@@H]([P@](C)CNN)CC[C@@H]1NCC(=O)NC1CCCCC1

1: C3-C4-P5-C6 -70°; C4-P5-C7-N8 -91°; P5-C7-N8-N9 -173°; C7-N8-N9-H37 -159°; C11-C12-N13-C14 72°; C1 on C2 equatorial; P5 on C4 equatorial; N13 on C12 equatorial; N17 on C18 axial | 0.00
2: C3-C4-P5-C6 -75°; C4-P5-C7-N8 49°; P5-C7-N8-N9 176°; C7-N8-N9-H37 -159°; C11-C12-N13-C14 79°; C1 on C2 equatorial; P5 on C4 equatorial; N13 on C12 equatorial; N17 on C18 axial | 3.03
3: C3-C4-P5-C6 -70°; C4-P5-C7-N8 -91°; P5-C7-N8-N9 -73°; C7-N8-N9-H37 -34°; C11-C12-N13-C14 71° | 5.70
4: C3-C4-P5-C6 -71°; C4-P5-C7-N8 -90°; P5-C7-N8-N9 -170°; C7-N8-N9-H37 32°; C11-C12-N13-C14 -35° | 6.06

C[C@H]1C[C@H](S(=O)(=O)c2cc(S(C)(=O)=O)on2)O[C@H]2CCCCC[C@H]12

1: C3-C4-S5-O6 75°; C4-S5-C8-C9 -91°; C9-C10-S11-C12 -114°; C1 on C2 equatorial; S5 on C4 axial; C19 on C18 equatorial; C23 on C24 equatorial | 0.00
2: C3-C4-S5-O6 -58°; C4-S5-C8-C9 -87°; C9-C10-S11-C12 116°; C1 on C2 equatorial; S5 on C4 axial; C19 on C18 equatorial; C23 on C24 equatorial | 0.37
3: C3-C4-S5-O6 -35°; C4-S5-C8-C9 -149°; C9-C10-S11-C12 -118°; C1 on C2 equatorial; S5 on C4 axial; C19 on C18 equatorial; C23 on C24 equatorial | 1.92
4: C3-C4-S5-O6 176°; C4-S5-C8-C9 -101°; C9-C10-S11-C12 -120°; C1 on C2 equatorial; S5 on C4 axial; C19 on C18 equatorial; C23 on C24 equatorial | 2.87

C[C@H]1C[C@H](S(=O)(=O)c2cc(S(C)(=O)=O)on2)O[C@@H]2CCCCC[C@@H]12

1: C3-C4-S5-O6 70°; C4-S5-C8-C9 118°; C9-C10-S11-C12 -116°; C1 on C2 axial; S5 on C4 equatorial; C19 on C18 equatorial; C23 on C24 equatorial | 0.00
2: C3-C4-S5-O6 -61°; C4-S5-C8-C9 -83°; C9-C10-S11-C12 -113°; C1 on C2 axial; S5 on C4 equatorial; C19 on C18 equatorial; C23 on C24 equatorial | 0.10
3: C3-C4-S5-O6 -60°; C4-S5-C8-C9 101°; C9-C10-S11-C12 116° | 1.01
4: C3-C4-S5-O6 52°; C4-S5-C8-C9 -85°; C9-C10-S11-C12 -118° | 1.22
5: C3-C4-S5-O6 -44°; C4-S5-C8-C9 -129°; C9-C10-S11-C12 -114°; C1 on C2 axial; S5 on C4 equatorial; C19 on C18 equatorial; C23 on C24 equatorial | 1.93

C[C@H]1C[C@H](S(N)(=O)=O)C[C@@H](P(C)C)N1

1: C3-C4-S5-N6 63°; C4-S5-N6-H22 113°; C9-C10-P11-C12 -63°; C1 on C2 equatorial; S5 on C4 axial; P11 on C10 equatorial | 0.00
2: C3-C4-S5-N6 170°; C4-S5-N6-H22 124°; C9-C10-P11-C12 -62°; C1 on C2 equatorial; S5 on C4 axial; P11 on C10 equatorial | 0.03
3: C3-C4-S5-N6 170°; C4-S5-N6-H22 123°; C9-C10-P11-C12 -76°; C1 on C2 equatorial; S5 on C4 axial; P11 on C10 equatorial | 0.21
4: C3-C4-S5-N6 63°; C4-S5-N6-H22 -123°; C9-C10-P11-C12 175°; C1 on C2 equatorial; S5 on C4 axial; P11 on C10 equatorial | 0.30
5: C3-C4-S5-N6 171°; C4-S5-N6-H22 -67°; C9-C10-P11-C12 -63°; C1 on C2 equatorial; S5 on C4 axial; P11 on C10 equatorial | 1.68